# Heats of reaction (calculated, gas phase, 298.15 K, ±4 kJ/mol)

| reaction | type | reaction enthalpy (kJ/mol) | Gibbs energy of reaction (kJ/mol) |
| --- | --- | --- | --- |
| CC(=O)NCC(=O)c1cccc(C(C)C)c1 + chlorine, ClCl → CC(=O)NCC(=O)c1ccc(Cl)c(C(C)C)c1 + hydrogen chloride, Cl | chlorination of the aromatic ring | -121.7 | -117.8 |
| CC(=O)NCC(=O)c1cccc(C(C)C)c1 + nitric acid, O[N+](=O)[O-] → CC(=O)NCC(=O)c1ccc([N+](=O)[O-])c(C(C)C)c1 + water, O | nitration of the aromatic ring with nitric acid | -109.0 | -102.0 |
| CC(=O)NCC(=O)c1cccc(C(C)C)c1 + hydrogen, [H][H] → CC(=O)NCC(O)c1cccc(C(C)C)c1 | hydrogenation of the C=O bond | -59.4 | -18.3 |
| CC(=O)NCC(=O)c1cccc(C(C)C)c1 + nitric acid, O[N+](=O)[O-] → CC(=O)NCC(=O)c1cc(C(C)C)ccc1[N+](=O)[O-] + water, O | nitration of the aromatic ring with nitric acid | -108.9 | -99.3 |
| CC(=O)NCC(=O)c1cccc(C(C)C)c1 + hydrogen cyanide, C#N → CC(=O)NCC(O)(C#N)c1cccc(C(C)C)c1 | addition of hydrogen cyanide to the carbonyl group | -42.3 | 9.3 |
| CC(=O)NCC(=O)c1cccc(C(C)C)c1 + water, O → acetic acid, CC(=O)O + CC(C)c1cccc(C(=O)CN)c1 | hydrolysis of the C(=O)-N bond | 29.1 | 21.7 |
| CC(=O)NCC(=O)c1cccc(C(C)C)c1 + methane, C → CC(=O)c1cccc(C(C)C)c1 + N-methylacetamide, CNC(C)=O | exchange of groups with methane | 23.8 | 9.7 |
| CC(=O)NCC(=O)c1cccc(C(C)C)c1 + chlorine, ClCl → CC(=O)NCC(=O)c1cccc(C(C)C)c1Cl + hydrogen chloride, Cl | chlorination of the aromatic ring | -100.5 | -95.0 |
| CC(=O)NCC(=O)c1cccc(C(N)=O)c1 + chlorine, ClCl → CC(=O)NCC(=O)c1ccc(Cl)c(C(N)=O)c1 + hydrogen chloride, Cl | chlorination of the aromatic ring | -102.8 | -105.6 |
| CC(=O)NCC(=O)c1cccc(C(N)=O)c1 + water, O → CC(=O)NCC(O)(O)c1cccc(C(N)=O)c1 | hydration of the carbonyl group | -20.3 | 27.3 |
| CC(=O)NCC(=O)c1cccc(C(N)=O)c1 + water, O → acetic acid, CC(=O)O + NCC(=O)c1cccc(C(N)=O)c1 | hydrolysis of the C(=O)-N bond | 33.8 | 20.8 |
| CC(=O)NCC(=O)c1cccc(C(N)=O)c1 + chlorine, ClCl → CC(=O)NCC(=O)c1cc(C(N)=O)ccc1Cl + hydrogen chloride, Cl | chlorination of the aromatic ring | -101.1 | -101.4 |
| CC(=O)NCC(=O)c1cccc(C(N)=O)c1 + hydrogen cyanide, C#N → CC(=O)NCC(O)(C#N)c1cccc(C(N)=O)c1 | addition of hydrogen cyanide to the carbonyl group | -36.8 | 9.9 |
| CC(=O)NCC(=O)c1cccc(C(N)=O)c1 + methane, C → CC(=O)NCC=O + Cc1cccc(C(N)=O)c1 | exchange of groups with methane | 51.7 | 31.9 |
| CC(=O)NCC(=O)c1cccc(C(N)=O)c1 + hydroxylamine, NO → CC(=O)NCC(=NO)c1cccc(C(N)=O)c1 + water, O | oxime formation | -41.9 | -33.8 |
| CC(=O)NCC(=O)c1cccc(C(N)=O)c1 + methane, C → ethane, CC + NC(=O)c1cccc(C(=O)CNC=O)c1 | exchange of groups with methane | 43.9 | 37.4 |
| CC(=O)NCC(=O)c1cccc(C2CC2)c1 + chlorine, ClCl → CC(=O)NCC(=O)c1cccc(C2CC2)c1Cl + hydrogen chloride, Cl | chlorination of the aromatic ring | -99.7 | -94.8 |
| CC(=O)NCC(=O)c1cccc(C2CC2)c1 + methane, C → CCNC(C)=O + O=Cc1cccc(C2CC2)c1 | exchange of groups with methane | 41.4 | 29.5 |
| CC(=O)NCC(=O)c1cccc(C2CC2)c1 + water, O → acetic acid, CC(=O)O + NCC(=O)c1cccc(C2CC2)c1 | hydrolysis of the C(=O)-N bond | 29.0 | 21.5 |
| CC(=O)NCC(=O)c1cccc(C2CC2)c1 + nitric acid, O[N+](=O)[O-] → CC(=O)NCC(=O)c1cc(C2CC2)ccc1[N+](=O)[O-] + water, O | nitration of the aromatic ring with nitric acid | -107.2 | -98.1 |
| CC(=O)NCC(=O)c1cccc(C2CC2)c1 + chlorine, ClCl → CC(=O)NCC(=O)c1cccc(C2(Cl)CC2)c1 + hydrogen chloride, Cl | chlorination of a saturated carbon | -115.3 | -112.2 |
| CC(=O)NCC(=O)c1cccc(C2CC2)c1 + methylamine, CN → CN=C(CNC(C)=O)c1cccc(C2CC2)c1 + water, O | imine formation with methylamine | 11.9 | 18.9 |
| CC(=O)NCC(=O)c1cccc(C2CC2)c1 + hydroxylamine, NO → CC(=O)NCC(=NO)c1cccc(C2CC2)c1 + water, O | oxime formation | -41.2 | -30.8 |
| CC(=O)NCC(=O)c1cccc(C2CC2)c1 + methane, C → CC(=O)NCC=O + Cc1cccc(C2CC2)c1 | exchange of groups with methane | 49.2 | 34.9 |
| CC(=O)NCC(=O)c1cccc(C=O)c1 + methanol, CO → COC(O)c1cccc(C(=O)CNC(C)=O)c1 | addition of methanol to the carbonyl group | -37.2 | 16.4 |
| CC(=O)NCC(=O)c1cccc(C=O)c1 + methylamine, CN → CN=Cc1cccc(C(=O)CNC(C)=O)c1 + water, O | imine formation with methylamine | -25.2 | -19.7 |
| CC(=O)NCC(=O)c1cccc(C=O)c1 + chlorine, ClCl → CC(=O)NCC(=O)c1cccc(C=O)c1Cl + hydrogen chloride, Cl | chlorination of the aromatic ring | -94.6 | -90.4 |
| CC(=O)NCC(=O)c1cccc(C=O)c1 + chlorine, ClCl → O=Cc1cccc(C(=O)CNC(=O)CCl)c1 + hydrogen chloride, Cl | chlorination of a saturated carbon | -110.2 | -104.5 |
| CC(=O)NCC(=O)c1cccc(C=O)c1 + methylamine, CN → CN=C(CNC(C)=O)c1cccc(C=O)c1 + water, O | imine formation with methylamine | 0.1 | 5.8 |
| CC(=O)NCC(=O)c1cccc(C=O)c1 + nitric acid, O[N+](=O)[O-] → CC(=O)NCC(=O)c1cccc(C=O)c1[N+](=O)[O-] + water, O | nitration of the aromatic ring with nitric acid | -86.3 | -76.2 |
| CC(=O)NCC(=O)c1cccc(C=O)c1 + methanol, CO → COC(O)(CNC(C)=O)c1cccc(C=O)c1 | addition of methanol to the carbonyl group | -45.3 | 13.5 |
| CC(=O)NCC(=O)c1cccc(C=O)c1 + hydrogen peroxide, OO → CC(=O)NCC(=O)c1cccc(C(=O)O)c1 + water, O | oxidation of the C(=O)-H group with hydrogen peroxide | -364.6 | -358.7 |
| CC(=O)NCC(=O)c1cccc(CN)c1 + nitric acid, O[N+](=O)[O-] → CC(=O)NCC(=O)c1cc(CN)cc([N+](=O)[O-])c1 + water, O | nitration of the aromatic ring with nitric acid | -120.5 | -114.6 |
| CC(=O)NCC(=O)c1cccc(CN)c1 + hydrogen cyanide, C#N → CC(=O)NCC(O)(C#N)c1cccc(CN)c1 | addition of hydrogen cyanide to the carbonyl group | -38.6 | 12.7 |
| CC(=O)NCC(=O)c1cccc(CN)c1 + nitric acid, O[N+](=O)[O-] → CC(=O)NCC(=O)c1ccc([N+](=O)[O-])c(CN)c1 + water, O | nitration of the aromatic ring with nitric acid | -113.4 | -105.4 |
| CC(=O)NCC(=O)c1cccc(CN)c1 + methane, C → ethane, CC + NCc1cccc(C(=O)CNC=O)c1 | exchange of groups with methane | 37.1 | 35.8 |
| CC(=O)NCC(=O)c1cccc(CN)c1 + chlorine, ClCl → NCc1cccc(C(=O)CNC(=O)CCl)c1 + hydrogen chloride, Cl | chlorination of a saturated carbon | -110.9 | -105.2 |
| CC(=O)NCC(=O)c1cccc(CN)c1 + chlorine, ClCl → CC(=O)NCC(=O)c1cc(Cl)cc(CN)c1 + hydrogen chloride, Cl | chlorination of the aromatic ring | -120.5 | -118.4 |
| CC(=O)NCC(=O)c1cccc(CN)c1 + chlorine, ClCl → CC(=O)NCC(=O)c1cc(CN)ccc1Cl + hydrogen chloride, Cl | chlorination of the aromatic ring | -103.9 | -98.5 |
| CC(=O)NCC(=O)c1cccc(CN)c1 + hydroxylamine, NO → CC(=O)NCC(=NO)c1cccc(CN)c1 + water, O | oxime formation | -37.1 | -27.7 |
| CC(=O)NCC(=O)c1cccc(CO)c1 + chlorine, ClCl → CC(=O)NCC(=O)c1cccc(C(O)Cl)c1 + hydrogen chloride, Cl | chlorination of a saturated carbon | -136.7 | -132.7 |
| CC(=O)NCC(=O)c1cccc(CO)c1 → CC(=O)NCC(=O)c1cccc(C=O)c1 + hydrogen, [H][H] | loss of hydrogen from the alcohol | 60.6 | 25.6 |
| CC(=O)NCC(=O)c1cccc(CO)c1 + hydrogen, [H][H] → CC(=O)NCC(O)c1cccc(CO)c1 | hydrogenation of the C=O bond | -58.1 | -16.9 |
| CC(=O)NCC(=O)c1cccc(CO)c1 + nitric acid, O[N+](=O)[O-] → CC(=O)NCC(=O)c1cc(CO)ccc1[N+](=O)[O-] + water, O | nitration of the aromatic ring with nitric acid | -107.9 | -98.0 |
| CC(=O)NCC(=O)c1cccc(CO)c1 + chlorine, ClCl → CC(=O)NCC(=O)c1cc(CO)ccc1Cl + hydrogen chloride, Cl | chlorination of the aromatic ring | -104.4 | -100.0 |
| CC(=O)NCC(=O)c1cccc(CO)c1 + chlorine, ClCl → CC(=O)NCC(=O)c1cccc(CO)c1Cl + hydrogen chloride, Cl | chlorination of the aromatic ring | -102.6 | -97.4 |
| CC(=O)NCC(=O)c1cccc(CO)c1 + nitric acid, O[N+](=O)[O-] → CC(=O)NCC(=O)c1ccc([N+](=O)[O-])c(CO)c1 + water, O | nitration of the aromatic ring with nitric acid | -112.3 | -102.7 |
| CC(=O)NCC(=O)c1cccc(CO)c1 + methane, C → CCNC(C)=O + O=Cc1cccc(CO)c1 | exchange of groups with methane | 39.7 | 28.0 |